Heats of reaction (calculated, isolated molecules, 298.15 K, ±4 kJ/mol)

| reaction | heat of reaction (kJ/mol) |
| --- | --- |
| COC(=O)c1cccc2ccc(C(C)(C)C)cc12 + O[N+](=O)[O-] ⇌ COC(=O)c1cccc2cc([N+](=O)[O-])c(C(C)(C)C)cc12 + O | -97 |
| COC(=O)c1cccc2ccc(C(C)(C)C)cc12 + O ⇌ CC(C)(C)c1ccc2cccc(C(=O)O)c2c1 + CO | 20 |
| COC(=O)c1cccc2ccc(C(C)(C)C)cc12 + ClCl ⇌ COC(=O)c1cccc2ccc(C(C)(C)C)c(Cl)c12 + Cl | -74 |
| COC(=O)c1cccc2ccc(C(C)(C)C)cc12 + ClCl ⇌ COC(=O)c1cccc2ccc(C(C)(C)CCl)cc12 + Cl | -119 |
| COC(=O)c1cccc2ccc(C(C)(C)C)cc12 + C ⇌ CC + COC(=O)c1cccc2ccc(C(C)C)cc12 | 17 |
| COC(=O)c1cccc2ccc(C(C)(C)C)cc12 + O[N+](=O)[O-] ⇌ COC(=O)c1cccc2c([N+](=O)[O-])cc(C(C)(C)C)cc12 + O | -113 |
| COC(=O)c1cccc2ccc(C(C)(C)C)cc12 + ClCl ⇌ CC(C)(C)c1ccc2cccc(C(=O)OCCl)c2c1 + Cl | -116 |
| COC(=O)c1cccc2ccc(C(C)(C)C)cc12 + ClCl ⇌ COC(=O)c1ccc(Cl)c2ccc(C(C)(C)C)cc12 + Cl | -122 |
| COC(=O)c1cccc2ccc(C(C)=O)cc12 + O[N+](=O)[O-] ⇌ COC(=O)c1cc([N+](=O)[O-])cc2ccc(C(C)=O)cc12 + O | -122 |
| COC(=O)c1cccc2ccc(C(C)=O)cc12 + CN ⇌ CN=C(C)c1ccc2cccc(C(=O)OC)c2c1 + O | 0 |
| COC(=O)c1cccc2ccc(C(C)=O)cc12 + O[N+](=O)[O-] ⇌ COC(=O)c1cccc2c([N+](=O)[O-])cc(C(C)=O)cc12 + O | -106 |
| COC(=O)c1cccc2ccc(C(C)=O)cc12 + ClCl ⇌ CC(=O)c1ccc2cccc(C(=O)OCCl)c2c1 + Cl | -117 |
| COC(=O)c1cccc2ccc(C(C)=O)cc12 + O ⇌ CC(=O)c1ccc2cccc(C(=O)O)c2c1 + CO | 21 |
| COC(=O)c1cccc2ccc(C(C)=O)cc12 + ClCl ⇌ COC(=O)c1cccc2c(Cl)cc(C(C)=O)cc12 + Cl | -120 |
| COC(=O)c1cccc2ccc(C(C)=O)cc12 + NO ⇌ COC(=O)c1cccc2ccc(C(C)=NO)cc12 + O | -43 |
| COC(=O)c1cccc2ccc(C(C)=O)cc12 + CO ⇌ COC(=O)c1cccc2ccc(C(C)(O)OC)cc12 | -22 |